## Conformers, computed (gas phase, atoms numbered as in the SMILES, hydrogens last, ±0.1 kcal/mol)

### O=C(O)c1n[nH]c(C(=O)O)n1

conformer	shape	energy above the lowest (kcal/mol)
1	O1-C2-O3-H12 0°; O1-C2-C4-N5 -180°; N6-C7-C8-O9 0°; C7-C8-O10-H14 0°; hydrogen bond O10-H···N11 2.21 Å	0.00
2	O1-C2-O3-H12 0°; O1-C2-C4-N5 0°; N6-C7-C8-O9 0°; C7-C8-O10-H14 0°; hydrogen bond O10-H···N11 2.22 Å	0.33
3	O1-C2-O3-H12 180°; O1-C2-C4-N5 -180°; N6-C7-C8-O9 0°; C7-C8-O10-H14 0°; hydrogen bond O3-H···N5 2.15 Å; hydrogen bond O10-H···N11 2.23 Å	0.76
4	O1-C2-O3-H12 0°; O1-C2-C4-N5 -179°; N6-C7-C8-O9 1°; C7-C8-O10-H14 -180°	1.58
5	O1-C2-O3-H12 0°; O1-C2-C4-N5 -1°; N6-C7-C8-O9 1°; C7-C8-O10-H14 -180°	1.61

### CP(C)(=O)Cc1ccc(C(F)(F)F)cc1

conformer	shape	energy above the lowest (kcal/mol)
1	C1-P2-C5-C6 170°; P2-C5-C6-C7 -115°; C8-C9-C10-F11 -156°	0.00
2	C1-P2-C5-C6 -55°; P2-C5-C6-C7 -89°; C8-C9-C10-F11 -30°	0.45
3	C1-P2-C5-C6 55°; P2-C5-C6-C7 90°; C8-C9-C10-F11 107°	0.47

### COC(Cc1ccc([N+](=O)[O-])cc1)(OC)N(C)C

conformer	shape	energy above the lowest (kcal/mol)
1	C1-O2-C3-C4 178°; O2-C3-C4-C5 -175°; C3-C4-C5-C6 -62°; C7-C8-N9-O10 -179°; O2-C3-O14-C15 -52°	0.00
2	C1-O2-C3-C4 -57°; O2-C3-C4-C5 -174°; C3-C4-C5-C6 113°; C7-C8-N9-O10 178°; O2-C3-O14-C15 57°	0.47
3	C1-O2-C3-C4 177°; O2-C3-C4-C5 61°; C3-C4-C5-C6 -69°; C7-C8-N9-O10 178°; O2-C3-O14-C15 -47°	0.92
4	C1-O2-C3-C4 -58°; O2-C3-C4-C5 -72°; C3-C4-C5-C6 50°; C7-C8-N9-O10 0°; O2-C3-O14-C15 59°	1.87

### C=C(C)[C@H](C#N)COC(C)=O

conformer	shape	energy above the lowest (kcal/mol)
1	C1-C2-C4-C5 -120°; C2-C4-C7-O8 -45°; C4-C7-O8-C9 -71°; C7-O8-C9-C10 178°	0.00
2	C1-C2-C4-C5 25°; C2-C4-C7-O8 -171°; C4-C7-O8-C9 79°; C7-O8-C9-C10 -179°	0.14
3	C1-C2-C4-C5 -130°; C2-C4-C7-O8 178°; C4-C7-O8-C9 77°; C7-O8-C9-C10 -178°	0.43
4	C1-C2-C4-C5 -124°; C2-C4-C7-O8 -174°; C4-C7-O8-C9 -173°; C7-O8-C9-C10 179°	1.13
5	C1-C2-C4-C5 -119°; C2-C4-C7-O8 -62°; C4-C7-O8-C9 175°; C7-O8-C9-C10 180°	1.38

### O=C1[C@H](F)CC[C@H]1c1ccccc1

conformer	shape	energy above the lowest (kcal/mol)
1	C6-C7-C8-C9 -113°	0.00
2	C6-C7-C8-C9 -6°	0.01
3	C6-C7-C8-C9 6°	0.53
4	C6-C7-C8-C9 -68°	1.24

### O=C1[C@@H](F)CC[C@H]1c1ccccc1

conformer	shape	energy above the lowest (kcal/mol)
1	C6-C7-C8-C9 -115°	0.00
2	C6-C7-C8-C9 -173°	0.79